Computed electron affinities of radicals (isolated molecules, 298.15 K, machine-learned potential, ±2 kJ/mol):

| radical | anion | electron affinity (kJ/mol) |
| --- | --- | --- |
| CSC(=O)[CH]C1CCC1 | CSC(=O)[CH-]C1CCC1 | 194.9 |